# Conformers (computed, isolated molecules, atoms numbered as in the SMILES, hydrogens last, machine-learned potential, ±0.4 kJ/mol)

## O=CN(CF)CCCO

| conformer | shape | relative energy (kJ/mol) |
| --- | --- | --- |
| 1 | O1-C2-N3-C4 174°; C2-N3-C4-F5 -94°; C2-N3-C6-C7 93°; N3-C6-C7-C8 -61°; C6-C7-C8-O9 -59°; hydrogen bond O9-H···O1 1.97 Å | 0.00 |
| 2 | O1-C2-N3-C4 176°; C2-N3-C4-F5 -94°; C2-N3-C6-C7 -81°; N3-C6-C7-C8 -55°; C6-C7-C8-O9 -54° | 12.14 |
| 3 | O1-C2-N3-C4 -2°; C2-N3-C4-F5 -94°; C2-N3-C6-C7 102°; N3-C6-C7-C8 -57°; C6-C7-C8-O9 -56° | 13.74 |
| 4 | O1-C2-N3-C4 173°; C2-N3-C4-F5 -93°; C2-N3-C6-C7 80°; N3-C6-C7-C8 -176°; C6-C7-C8-O9 -61° | 14.61 |
| 5 | O1-C2-N3-C4 177°; C2-N3-C4-F5 -97°; C2-N3-C6-C7 -83°; N3-C6-C7-C8 -179°; C6-C7-C8-O9 62° | 15.57 |

## O=CN(CO)CC(=O)O

| conformer | shape | relative energy (kJ/mol) |
| --- | --- | --- |
| 1 | O1-C2-N3-C4 171°; C2-N3-C4-O5 -74°; N3-C4-O5-H13 -49°; C2-N3-C6-C7 98°; N3-C6-C7-O8 14°; hydrogen bond O5-H···O8 1.95 Å | 0.00 |
| 2 | O1-C2-N3-C4 -173°; C2-N3-C4-O5 -121°; N3-C4-O5-H13 63°; C2-N3-C6-C7 -89°; N3-C6-C7-O8 -6° | 6.50 |
| 3 | O1-C2-N3-C4 162°; C2-N3-C4-O5 -85°; N3-C4-O5-H13 -67°; C2-N3-C6-C7 78°; N3-C6-C7-O8 102°; hydrogen bond O9-H···O1 1.87 Å | 6.64 |
| 4 | O1-C2-N3-C4 9°; C2-N3-C4-O5 108°; N3-C4-O5-H13 -59°; C2-N3-C6-C7 -76°; N3-C6-C7-O8 13° | 9.55 |

## O=CN(CO)CC(F)(F)F

| conformer | shape | relative energy (kJ/mol) |
| --- | --- | --- |
| 1 | O1-C2-N3-C4 -3°; C2-N3-C4-O5 -70°; N3-C4-O5-H14 71°; C2-N3-C6-C7 -108°; N3-C6-C7-F8 -179° | 0.00 |
| 2 | O1-C2-N3-C4 173°; C2-N3-C4-O5 -103°; N3-C4-O5-H14 67°; C2-N3-C6-C7 -102°; N3-C6-C7-F8 -62° | 2.22 |
| 3 | O1-C2-N3-C4 178°; C2-N3-C4-O5 -83°; N3-C4-O5-H14 -68°; C2-N3-C6-C7 102°; N3-C6-C7-F8 -56° | 3.11 |
| 4 | O1-C2-N3-C4 -1°; C2-N3-C4-O5 -66°; N3-C4-O5-H14 70°; C2-N3-C6-C7 94°; N3-C6-C7-F8 -177° | 3.36 |
| 5 | O1-C2-N3-C4 174°; C2-N3-C4-O5 -106°; N3-C4-O5-H14 -101°; C2-N3-C6-C7 -123°; N3-C6-C7-F8 52° | 7.95 |

## O=CN(CO)CCO

| conformer | shape | relative energy (kJ/mol) |
| --- | --- | --- |
| 1 | O1-C2-N3-C4 -2°; C2-N3-C4-O5 -70°; N3-C4-O5-H12 70°; C2-N3-C6-C7 88°; N3-C6-C7-O8 65°; hydrogen bond O8-H···O5 1.95 Å | 0.00 |
| 2 | O1-C2-N3-C4 171°; C2-N3-C4-O5 -83°; N3-C4-O5-H12 -55°; C2-N3-C6-C7 81°; N3-C6-C7-O8 69°; hydrogen bond O5-H···O8 1.91 Å | 1.57 |
| 3 | O1-C2-N3-C4 163°; C2-N3-C4-O5 -97°; N3-C4-O5-H12 36°; C2-N3-C6-C7 85°; N3-C6-C7-O8 -36°; hydrogen bond O8-H···O1 2.25 Å | 9.60 |
| 4 | O1-C2-N3-C4 2°; C2-N3-C4-O5 69°; N3-C4-O5-H12 -70°; C2-N3-C6-C7 -94°; N3-C6-C7-O8 -179° | 15.15 |